## Tautomeric equilibria (calculated, gas phase, 298.15 K, machine-learned potential, ±0.6 kcal/mol)

tautomer A: tautomer B | ΔH (A to B) (kcal/mol) | ΔG (A to B) (kcal/mol) | B at equilibrium (%)
CC(C)(C)c1cnccc1C(=N)O: CC(C)(C)c1cnccc1C(N)=O | -12.8 | -13.1 | >99
C=C(O)Cc1cccc(C=CC2CC2)c1: CC(=O)Cc1cccc(C=CC2CC2)c1 | -10.0 | -10.8 | >99
CC(O)=Cc1cccc(C=CC2CC2)c1: CC(=O)Cc1cccc(C=CC2CC2)c1 | -7.1 | -7.6 | >99
C#CC=C(O)OCS(C)(=O)=O: C#CCC(=O)OCS(C)(=O)=O | -16.9 | -17.5 | >99